# Geometry (computed, gas phase, Å, at the energy minimum)

29
C13H13FO2
H 0.6661 0.1710 -1.0092
C 0.0620 0.7769 0.9184
H -3.5110 -4.1867 -2.4458
C 3.5949 2.5573 2.4462
O -2.1841 0.1347 -2.9165
C 1.3278 1.8892 2.7153
H -0.7482 -2.4447 -0.4741
H 2.5006 2.8545 4.2553
H 4.5074 2.1780 0.5516
H -0.7650 0.7792 1.6221
C 3.6085 2.0872 1.1428
C 2.4724 2.4727 3.2460
C -2.5944 -2.4983 -1.5110
H -0.6506 -1.8388 -2.1192
C -0.1323 0.2023 -0.2743
C 2.4565 1.5109 0.6307
H -2.1239 -0.4095 0.1525
C -2.0532 0.4666 -1.7640
H 0.4398 1.8129 3.3287
H -1.7471 -4.3436 -2.2052
H -2.3656 -3.2830 -3.4630
H -2.3538 1.4726 -1.4248
C -1.4349 -0.4154 -0.6951
O -3.6196 -2.1118 -0.9952
C -1.2642 -1.8311 -1.2174
F 4.7095 3.1148 2.9440
C 1.2977 1.3970 1.4082
H 2.4648 1.1487 -0.3875
C -2.5602 -3.6637 -2.4593
SMILES: CC(=O)C[C@H](C=O)/C=C/c1ccc(F)cc1

36
C13H14N4O5
C 0.8485 -2.1371 -0.4352
H 2.2255 -1.4061 2.1838
H -0.1630 3.7574 -1.0259
H -4.5629 2.5987 -2.6513
H -3.9161 2.8415 0.3298
N 2.5111 -5.4671 1.4868
C -2.4695 1.7824 -0.9552
O -0.5540 -2.2906 -0.4643
O 0.9432 0.2775 -0.3105
H 4.2624 -5.2318 0.4506
C -1.3376 2.2394 -0.0719
H 1.1662 -2.0566 -1.4771
O -1.4223 2.2090 1.1383
C 1.8729 -0.6646 1.4876
H -2.3341 0.7110 -1.1361
O 1.0938 3.4549 1.1561
O -2.5147 2.5363 -2.1848
H -4.6066 1.4197 -0.4812
C 1.2760 -0.9113 0.2964
H -0.7930 -2.7516 0.3502
C 3.2731 -4.8212 0.5919
H -3.9312 4.0570 -1.8439
C -3.8695 2.9716 -1.9001
C -0.0690 2.7044 -0.7659
C 1.9207 0.7604 1.6494
C 2.8239 -3.7160 -0.0948
N 1.2874 -5.0465 1.7209
N 0.7886 -3.9975 1.0809
H 2.3211 1.3274 2.4679
H 0.0742 2.1518 -1.6920
H 3.4365 -3.1846 -0.8084
C 1.3404 1.2615 0.5299
C 1.5243 -3.3334 0.1915
C -3.8816 2.2218 -0.5610
N 1.1121 2.5561 0.0682
H 0.3229 3.1763 1.6792
SMILES: O=C(CN(O)c1ccc([C@H](O)c2ccnnn2)o1)[C@H]1CCO1

17
C7H7N3
N -1.9309 -1.7012 -0.2076
C 2.1587 1.1185 -0.3210
H -2.9772 -0.5266 -1.5301
C 0.8244 1.4861 0.3260
H -1.4398 1.4402 -1.2899
C -1.2682 0.5259 -0.7414
C -0.1859 0.3997 0.1255
H 0.4428 2.4187 -0.0885
H 2.5343 0.1869 0.0968
H 2.8958 1.8992 -0.1460
N -0.4541 -3.9153 1.9216
H 2.0461 0.9905 -1.3970
C -2.1179 -0.5606 -0.8740
C -0.8668 -1.7114 0.5932
H 0.9631 1.6253 1.3979
N 0.0154 -0.7379 0.8022
C -0.6399 -2.9380 1.3323
SMILES: CCc1ccnc(C#N)n1